# Calculated geometry (isolated molecules, Å, at the energy minimum)

27
C11H14ClN
H -4.150 1.199 0.620
H 4.085 0.512 0.477
H 3.917 -0.599 -0.882
C -2.029 1.495 0.688
H 0.287 -0.970 0.593
H 0.427 0.134 -1.502
C 1.695 1.489 0.375
N 2.168 0.390 -0.345
H -3.981 -1.266 0.440
C -0.685 -0.492 0.591
C -1.718 -2.757 0.408
H 2.458 2.209 0.656
H 1.791 0.850 -2.374
C -0.759 0.902 0.662
Cl -1.345 -3.258 -1.282
C -3.179 0.723 0.610
H 3.970 1.147 -1.180
C 1.505 0.114 -1.614
H -0.907 -3.145 1.016
C -1.835 -1.272 0.515
H -2.645 -3.255 0.673
H 0.286 2.701 1.259
H -2.105 2.571 0.765
C 0.432 1.746 0.771
C 3.612 0.370 -0.492
H 1.794 -0.877 -1.961
C -3.087 -0.662 0.514

Structure: CN(C)/C=C\c1cccc(CCl)c1

37
C17H19N
H -2.096 -0.768 2.083
C 0.322 -2.973 0.524
N -1.766 -1.693 0.211
H -3.307 -2.700 -0.775
H 1.411 2.641 0.932
C -1.788 3.282 0.006
H -3.654 -1.025 -0.345
C -1.018 -2.851 0.430
C 1.357 -1.959 0.315
C 0.553 2.073 -0.951
C 1.809 1.393 -1.436
C 2.638 -2.156 0.849
H 2.653 2.082 -1.369
C 3.381 -0.057 -0.076
C -0.605 2.091 -1.724
C 2.124 0.147 -0.638
H 4.617 -1.372 1.087
H -0.504 -0.471 1.367
H 4.158 0.685 -0.211
C 3.637 -1.213 0.658
H 0.150 -0.651 -0.876
H -0.596 1.631 -2.704
H 0.680 -3.967 0.762
H -0.642 3.722 1.770
H 1.692 1.135 -2.490
H -3.686 -2.276 0.910
C 1.129 -0.807 -0.442
H -1.919 0.337 0.700
C -3.178 -1.943 -0.005
C -1.770 2.691 -1.251
H -1.605 -3.762 0.511
C -0.636 3.265 0.789
H -2.688 3.752 0.374
C 0.521 2.663 0.315
H 2.840 -3.050 1.424
C -1.558 -0.591 1.144
H -2.659 2.698 -1.866

Structure: CN(C)/C=C\c1cccc(Cc2ccccc2)c1

24
C10H12ClN
H -3.658 -2.207 -1.416
H -0.524 0.976 1.967
C 1.164 2.247 2.235
H -1.653 0.058 0.347
H -1.685 -3.337 -2.005
C 0.305 -0.459 -0.246
H 0.917 -1.099 -0.866
C 3.013 1.937 0.763
C -3.072 -1.301 -1.280
C -1.032 -0.632 -0.212
N -1.745 -1.648 -0.809
H 2.761 0.431 -0.740
C 2.309 0.941 0.100
C -1.019 -2.541 -1.681
H -0.628 -2.025 -2.568
Cl 0.442 3.053 3.591
H -0.184 -2.985 -1.143
C 1.014 0.584 0.494
H -3.044 -0.757 -2.231
H 4.011 2.196 0.440
H -3.567 -0.675 -0.540
C 2.445 2.609 1.839
H 2.979 3.385 2.367
C 0.452 1.248 1.593

Structure: CN(C)/C=C/c1cccc(Cl)c1

24
C10H12ClN
C -0.977 -2.693 1.969
H -1.035 0.896 -2.626
H -1.648 -3.358 2.492
C 0.744 -0.982 0.610
C 0.762 2.518 -2.216
Cl 2.806 -1.483 2.268
C 0.326 -2.535 2.425
H -0.572 2.872 0.064
H -1.898 -0.947 -1.539
H -2.434 -2.142 0.497
H 1.431 -0.337 0.082
C 1.170 -1.681 1.727
N 0.404 1.514 -1.231
H 1.144 2.570 0.408
C 0.213 2.106 0.086
H -0.064 1.350 0.813
C -0.574 -1.129 0.158
H 1.657 3.040 -1.885
H 0.686 -3.060 3.297
C -1.420 -2.005 0.847
H -0.036 3.259 -2.362
C -1.064 -0.461 -1.049
C -0.598 0.643 -1.665
H 0.977 2.040 -3.169

Structure: CN(C)/C=C\c1cccc(Cl)c1

36
C13H21NSi
H 1.551 4.612 -0.733
H 1.451 3.368 -1.983
H -2.684 4.091 -1.259
H 1.253 -5.479 -0.375
N 1.047 -4.132 1.200
H 1.961 2.938 -0.353
C -0.871 1.422 -0.735
Si -0.497 3.236 -0.456
C 0.272 -1.871 0.716
C 1.650 -3.685 2.433
H -2.281 1.706 -2.342
C 1.812 -5.142 0.495
H 1.978 -5.995 1.150
H -1.499 4.076 -2.567
C -1.638 4.278 -1.505
H -2.719 -0.696 -2.652
C -1.371 -1.316 -1.111
C 0.456 -3.169 0.405
H 2.785 -4.766 0.157
C -0.740 3.642 1.352
H 0.470 0.755 0.813
H 0.103 -3.554 -0.544
C -1.764 0.987 -1.720
C -0.453 -0.921 -0.129
H -1.606 -2.364 -1.240
H -0.476 4.681 1.557
H -1.441 5.339 -1.342
C -0.233 0.450 0.043
H 0.910 -3.165 3.038
C -2.010 -0.372 -1.901
H 0.694 -1.471 1.629
H 2.004 -4.551 2.986
H -0.115 3.010 1.985
C 1.281 3.572 -0.925
H -1.777 3.490 1.653
H 2.497 -3.007 2.260

Structure: CN(C)/C=C/c1cccc([Si](C)(C)C)c1

27
C11H12F3N
H -3.016 -0.762 -0.945
H 0.913 -2.161 -1.837
F 5.212 -2.115 -0.011
H 0.382 0.892 1.108
H -4.189 0.245 0.460
H -1.187 2.797 1.012
H -4.160 1.849 1.169
N -2.292 0.979 0.972
C -1.451 0.179 0.213
H -3.664 1.626 -0.519
C -1.101 -1.533 -1.470
F 4.848 -0.085 0.615
H 3.032 -1.817 -1.537
H -0.987 1.745 2.424
C -1.956 -0.706 -0.752
C 4.647 -0.954 -0.379
C -0.058 0.212 0.394
C 3.210 -1.135 -0.719
H -2.486 2.629 2.207
C -1.700 2.096 1.680
C 2.235 -0.499 -0.066
H -1.522 -2.211 -2.200
C -3.640 1.185 0.485
C 0.798 -0.616 -0.331
H 2.515 0.174 0.735
F 5.345 -0.512 -1.438
C 0.270 -1.504 -1.271

Structure: CN(C)c1cccc(/C=C/C(F)(F)F)c1